Isomers of C7H14F2N2 (calculated, gas phase, 298.15 K, machine-learned potential, ±2 kJ/mol):

isomer: enthalpy above the lowest of these (kJ/mol)
- CN(C)[C@@]1(C(F)F)CCNC1: 68.9
- CN(C)[C@@]1(C(F)F)CCCN1: 53.7
- NCC1(C(F)F)CCNCC1: 0.0